Enthalpies of isomers of C17H23N3O2, calculated (isolated molecules, 298.15 K, from a machine-learned potential, ±1.3 kJ/mol)

{"isomer": "CN[C@@H]1C[C@@H]2C[C@@H]2[C@@H]1NC(=O)C/C=C/c1ccccc1NO", "delta_h_relative_to_the_lowest_isomer_listed_kj_per_mol": 3.0}
{"isomer": "CN[C@@H]1C[C@@H]2C[C@@H]2[C@H]1NC(=O)C/C=C\\c1ccccc1NO", "delta_h_relative_to_the_lowest_isomer_listed_kj_per_mol": 0.0}